# Bond strengths, computed (gas phase, 298.15 K, ±0.5 kcal/mol)

## C=C=CP(C)C

bond	radicals formed	bond dissociation enthalpy (kcal/mol)
C-H	[CH2]P(C)C=C=C + [H]	97.9
C-H	[CH]=C=CP(C)C + [H]	88.5
C-H	C=C=[C]P(C)C + [H]	85.4
C-P	C=C=C[P]C + [CH3]	69.7
C-P	[CH]=C=C + C[P]C	65.0

## FC(F)(F)OBCCc1ccccc1

bond	radicals formed	bond dissociation enthalpy (kcal/mol)
B-O	[O]C(F)(F)F + [BH]CCc1ccccc1	150.8
C-F	[F] + F[C](F)OBCCc1ccccc1	128.1
C-H	FC(F)(F)OBCCc1cc[c]cc1 + [H]	113.0
C-H	FC(F)(F)OBCCc1c[c]ccc1 + [H]	112.5
C-H	FC(F)(F)OBCCc1[c]cccc1 + [H]	110.3
C-B	[BH]OC(F)(F)F + [CH2]Cc1ccccc1	106.8
B-H	FC(F)(F)O[B]CCc1ccccc1 + [H]	106.6
C-C	[CH2]CBOC(F)(F)F + [c]1ccccc1	100.6
C-O	F[C](F)F + [O]BCCc1ccccc1	96.8
C-H	FC(F)(F)OB[CH]Cc1ccccc1 + [H]	91.6
C-H	FC(F)(F)OBC[CH]c1ccccc1 + [H]	86.4
C-C	[CH2]BOC(F)(F)F + [CH2]c1ccccc1	70.4

## [N-]=[N+]=NC(=O)CC(=O)NCc1ccccc1

bond	radicals formed	bond dissociation enthalpy (kcal/mol)
C-H	[N-]=[N+]=NC(=O)CC(=O)NCc1[c]cccc1 + [H]	113.6
C-H	[N-]=[N+]=NC(=O)CC(=O)NCc1cc[c]cc1 + [H]	112.8
C-H	[N-]=[N+]=NC(=O)CC(=O)NCc1c[c]ccc1 + [H]	112.6
N-H	[N-]=[N+]=NC(=O)CC(=O)[N]Cc1ccccc1 + [H]	109.1
C-N	[N-]=[N+]=NC(=O)C[C]=O + [NH]Cc1ccccc1	100.3
C-C	[CH2]NC(=O)CC(=O)N=[N+]=[N-] + [c]1ccccc1	95.9
C-H	[N-]=[N+]=NC(=O)[CH]C(=O)NCc1ccccc1 + [H]	91.7
C-C	[N-]=[N+]=N[C]=O + [CH2]C(=O)NCc1ccccc1	86.5
C-N	[N-]=[N+]=NC(=O)CC([NH])=O + [CH2]c1ccccc1	86.2
C-C	[CH2]C(=O)N=[N+]=[N-] + O=[C]NCc1ccccc1	83.3
C-H	[N-]=[N+]=NC(=O)CC(=O)N[CH]c1ccccc1 + [H]	82.0
C-N	[N]=[N+]=[N-] + O=[C]CC(=O)NCc1ccccc1	78.9

## NC=CC=CC(F)F

bond	radicals formed	bond dissociation enthalpy (kcal/mol)
C-C	[CH]=CN + [CH]=CC(F)F	120.4
C-H	NC=CC=[C]C(F)F + [H]	113.2
C-H	N[C]=CC=CC(F)F + [H]	107.9
C-C	[CH]=CC=CN + F[CH]F	107.3
C-H	NC=[C]C=CC(F)F + [H]	106.7
C-N	[NH2] + [CH]=CC=CC(F)F	104.8
C-F	NC=CC=C[CH]F + [F]	100.7
C-H	NC=C[C]=CC(F)F + [H]	100.0
C-H	NC=CC=C[C](F)F + [H]	87.1
N-H	[NH]C=CC=CC(F)F + [H]	83.7